Conformers, computed (isolated molecules, atoms numbered as in the SMILES, hydrogens last, machine-learned potential, ±0.4 kJ/mol)

**CC(=O)[C@@]12CCC[C@@H](O[C@@H](C)NC(=O)Nc3ncsn3)[C@@H]1CC2**

conformer,shape,energy above the lowest (kJ/mol)
1,C1-C2-C4-C5 45°; C7-C8-O9-C10 -141°; C8-O9-C10-C11 160°; O9-C10-N12-C13 91°; C10-N12-C13-O14 10°; hydrogen bond N12-H···N20 1.96 Å,0.0
2,C1-C2-C4-C5 -53°; C7-C8-O9-C10 -158°; C8-O9-C10-C11 161°; O9-C10-N12-C13 137°; C10-N12-C13-O14 9°; hydrogen bond N12-H···N20 1.99 Å,0.1
3,C1-C2-C4-C5 57°; C7-C8-O9-C10 -81°; C8-O9-C10-C11 170°; O9-C10-N12-C13 101°; C10-N12-C13-O14 9°; hydrogen bond N12-H···N20 1.97 Å,5.9
4,C1-C2-C4-C5 58°; C7-C8-O9-C10 -166°; C8-O9-C10-C11 157°; O9-C10-N12-C13 148°; C10-N12-C13-O14 6°; hydrogen bond N12-H···N20 1.98 Å,6.5
5,C1-C2-C4-C5 58°; C7-C8-O9-C10 -168°; C8-O9-C10-C11 156°; O9-C10-N12-C13 145°; C10-N12-C13-O14 7°; hydrogen bond N12-H···N20 1.97 Å,6.6

**CC(=O)[C@@]12CCC[C@@H](O[C@@H](C)NC(=O)Nc3ncsn3)[C@H]1CC2**

conformer,shape,energy above the lowest (kJ/mol)
1,C1-C2-C4-C5 -175°; C7-C8-O9-C10 -66°; C8-O9-C10-C11 -33°; O9-C10-N12-C13 157°; C10-N12-C13-O14 19°; C2 on C4 axial; C23 on C4 equatorial; O9 on C8 axial; C22 on C21 equatorial; hydrogen bond N12-H···N17 1.91 Å,0.0
2,C1-C2-C4-C5 165°; C7-C8-O9-C10 -152°; C8-O9-C10-C11 79°; O9-C10-N12-C13 93°; C10-N12-C13-O14 10°; hydrogen bond N12-H···N20 1.97 Å,0.7
3,C1-C2-C4-C5 165°; C7-C8-O9-C10 -152°; C8-O9-C10-C11 80°; O9-C10-N12-C13 94°; C10-N12-C13-O14 12°; hydrogen bond N12-H···N17 1.97 Å,4.9
4,C1-C2-C4-C5 31°; C7-C8-O9-C10 -146°; C8-O9-C10-C11 172°; O9-C10-N12-C13 98°; C10-N12-C13-O14 4°; C2 on C4 axial; C23 on C4 equatorial; O9 on C8 axial; C22 on C21 equatorial; hydrogen bond N12-H···O3 2.12 Å,8.3
5,C1-C2-C4-C5 -176°; C7-C8-O9-C10 -120°; C8-O9-C10-C11 -63°; O9-C10-N12-C13 144°; C10-N12-C13-O14 5°; C2 on C4 axial; C23 on C4 equatorial; O9 on C8 axial; C22 on C21 equatorial; hydrogen bond N12-H···N20 1.96 Å,8.9

**CC(=O)[C@@]12CCC[C@@H](O[C@H](C)NC(=O)Nc3ncsn3)[C@H]1CC2**

conformer,shape,energy above the lowest (kJ/mol)
1,C1-C2-C4-C5 -178°; C7-C8-O9-C10 -60°; C8-O9-C10-C11 -145°; O9-C10-N12-C13 -123°; C10-N12-C13-O14 -9°; C2 on C4 axial; C23 on C4 equatorial; O9 on C8 axial; C22 on C21 equatorial; hydrogen bond N12-H···N20 1.93 Å,0.0
2,C1-C2-C4-C5 -12°; C7-C8-O9-C10 -81°; C8-O9-C10-C11 -91°; O9-C10-N12-C13 -76°; C10-N12-C13-O14 -16°; C2 on C4 axial; C23 on C4 equatorial; O9 on C8 axial; C22 on C21 equatorial; hydrogen bond N12-H···N20 1.97 Å,12.0
3,C1-C2-C4-C5 177°; C7-C8-O9-C10 -72°; C8-O9-C10-C11 -157°; O9-C10-N12-C13 -112°; C10-N12-C13-O14 -19°; hydrogen bond N12-H···N17 1.94 Å,12.9
4,C1-C2-C4-C5 179°; C7-C8-O9-C10 -65°; C8-O9-C10-C11 -103°; O9-C10-N12-C13 61°; C10-N12-C13-O14 28°; C2 on C4 axial; C23 on C4 equatorial; O9 on C8 axial; C22 on C21 equatorial; hydrogen bond N12-H···N20 1.93 Å,14.7
5,C1-C2-C4-C5 -175°; C7-C8-O9-C10 -163°; C8-O9-C10-C11 -170°; O9-C10-N12-C13 -103°; C10-N12-C13-O14 -3°; hydrogen bond N12-H···N17 1.97 Å,17.2

**CC(=O)[C@@]12CCC[C@H](O[C@@H](C)NC(=O)Nc3ncsn3)[C@@H]1CC2**

conformer,shape,energy above the lowest (kJ/mol)
1,C1-C2-C4-C5 165°; C7-C8-O9-C10 67°; C8-O9-C10-C11 147°; O9-C10-N12-C13 118°; C10-N12-C13-O14 3°; C2 on C4 axial; C23 on C4 axial; O9 on C8 equatorial; C22 on C21 axial; hydrogen bond N12-H···N17 1.97 Å,0.0
2,C1-C2-C4-C5 76°; C7-C8-O9-C10 110°; C8-O9-C10-C11 172°; O9-C10-N12-C13 102°; C10-N12-C13-O14 10°; hydrogen bond N12-H···N17 1.97 Å,5.1
3,C1-C2-C4-C5 88°; C7-C8-O9-C10 -173°; C8-O9-C10-C11 -179°; O9-C10-N12-C13 124°; C10-N12-C13-O14 7°; hydrogen bond N12-H···N17 1.98 Å,10.1
4,C1-C2-C4-C5 62°; C7-C8-O9-C10 74°; C8-O9-C10-C11 85°; O9-C10-N12-C13 142°; C10-N12-C13-O14 1°; hydrogen bond N12-H···N20 1.99 Å,15.1
5,C1-C2-C4-C5 -67°; C7-C8-O9-C10 70°; C8-O9-C10-C11 -101°; O9-C10-N12-C13 76°; C10-N12-C13-O14 10°; hydrogen bond N12-H···N17 1.96 Å,15.2

**NC(=O)[C@@H]1CCC=C[C@@H]1Br**

conformer,shape,energy above the lowest (kJ/mol)
1,H11-N1-C2-O3 -12°; N1-C2-C4-C5 8°,0.0
2,H11-N1-C2-O3 11°; N1-C2-C4-C5 148°,3.6
3,H11-N1-C2-O3 -12°; N1-C2-C4-C5 87°,9.5

**NC(=O)[C@@H]1CCC=C[C@H]1Br**

conformer,shape,energy above the lowest (kJ/mol)
1,H11-N1-C2-O3 11°; N1-C2-C4-C5 -117°,0.0
2,H11-N1-C2-O3 168°; N1-C2-C4-C5 -61°,5.7
3,H11-N1-C2-O3 163°; N1-C2-C4-C5 103°,6.5
4,H11-N1-C2-O3 -159°; N1-C2-C4-C5 135°,7.0
5,H11-N1-C2-O3 -9°; N1-C2-C4-C5 -179°,8.5